Vibrations, computed (isolated molecules, harmonic)

C=CC[C@@H]1C=C1C1CC1, C9H12

Vibrational wavenumbers, cm⁻¹: 71, 91, 116, 156, 162, 213, 328, 381, 468, 522, 550, 576, 647, 710, 792, 835, 885, 893, 905, 929, 935, 985, 999, 1016, 1034, 1056, 1070, 1085, 1111, 1129, 1157, 1208, 1214, 1222, 1264, 1326, 1344, 1374, 1414, 1452, 1470, 1472, 1509, 1690, 1826, 3004, 3038, 3060, 3141, 3150, 3153, 3156, 3179, 3239, 3241, 3251, 3282
Zero-point energy: 113.6 kcal/mol
Entropy at 298.15 K (vibrations below 60 cm^-1 counted as 60): 397.2 J/(mol K)
Rotational constants (GHz): 2.173, 1.380, 0.963

C=CC[C@@H]1C=C1C1CCC1, C10H14

Vibrational wavenumbers, cm⁻¹: 36, 70, 74, 99, 132, 189, 235, 324, 408, 438, 470, 515, 576, 646, 704, 728, 790, 823, 883, 913, 932, 939, 946, 950, 976, 996, 1015, 1028, 1036, 1069, 1107, 1140, 1146, 1207, 1225, 1247, 1257, 1259, 1260, 1275, 1284, 1304, 1326, 1352, 1398, 1456, 1483, 1484, 1492, 1517, 1692, 1817, 3016, 3052, 3062, 3067, 3068, 3070, 3072, 3120, 3126, 3132, 3139, 3143, 3233, 3274
Zero-point energy: 131.9 kcal/mol
Entropy at 298.15 K (vibrations below 60 cm^-1 counted as 60): 426.6 J/(mol K)
Rotational constants (GHz): 1.873, 0.868, 0.672

C=CC[C@@H]1C=C1CN, C7H11N

Vibrational wavenumbers, cm⁻¹: 43, 72, 80, 136, 196, 232, 286, 379, 408, 440, 521, 638, 706, 736, 884, 896, 919, 931, 941, 975, 1009, 1020, 1025, 1069, 1122, 1139, 1184, 1210, 1255, 1304, 1327, 1376, 1386, 1405, 1458, 1479, 1484, 1669, 1692, 1810, 3016, 3045, 3051, 3074, 3082, 3137, 3145, 3233, 3276, 3502, 3585
Zero-point energy: 102.9 kcal/mol
Entropy at 298.15 K (vibrations below 60 cm^-1 counted as 60): 399.9 J/(mol K)
Rotational constants (GHz): 3.340, 1.154, 0.922

C=CC[C@@H]1C=C1CO, C7H10O

Vibrational wavenumbers, cm⁻¹: 43, 73, 83, 134, 200, 242, 276, 386, 409, 441, 526, 640, 709, 770, 911, 933, 942, 958, 989, 1008, 1022, 1025, 1073, 1094, 1141, 1210, 1221, 1256, 1305, 1328, 1366, 1404, 1422, 1458, 1485, 1497, 1692, 1819, 3010, 3018, 3054, 3077, 3093, 3136, 3144, 3232, 3283, 3840
Zero-point energy: 94.9 kcal/mol
Entropy at 298.15 K (vibrations below 60 cm^-1 counted as 60): 398.3 J/(mol K)
Rotational constants (GHz): 3.373, 1.155, 0.921

C=CC[C@@H]1C=C1Oc1ccccc1, C12H12O

Vibrational wavenumbers, cm⁻¹: 16, 34, 44, 89, 134, 151, 234, 280, 358, 364, 390, 417, 452, 507, 525, 609, 619, 648, 665, 698, 764, 785, 824, 833, 890, 907, 933, 954, 980, 990, 1000, 1012, 1019, 1028, 1044, 1070, 1091, 1102, 1144, 1172, 1187, 1239, 1249, 1295, 1310, 1326, 1335, 1353, 1403, 1457, 1485, 1493, 1529, 1642, 1651, 1692, 1835, 3023, 3061, 3078, 3138, 3146, 3188, 3196, 3208, 3215, 3234, 3249, 3298
Zero-point energy: 127.6 kcal/mol
Entropy at 298.15 K (vibrations below 60 cm^-1 counted as 60): 458.4 J/(mol K)
Rotational constants (GHz): 2.306, 0.344, 0.307

C=CC[C@@H]1C=C1[S@](C)=O, C7H10OS

Vibrational wavenumbers, cm⁻¹: 36, 58, 93, 101, 150, 206, 229, 295, 329, 378, 421, 452, 467, 577, 658, 696, 730, 856, 897, 934, 947, 956, 969, 998, 1019, 1045, 1074, 1118, 1152, 1215, 1256, 1310, 1329, 1330, 1400, 1453, 1458, 1470, 1481, 1694, 1730, 3024, 3048, 3070, 3091, 3139, 3151, 3156, 3165, 3233, 3279
Zero-point energy: 94.8 kcal/mol
Entropy at 298.15 K (vibrations below 60 cm^-1 counted as 60): 427.8 J/(mol K)
Rotational constants (GHz): 2.425, 0.850, 0.680